**Vibrations of C=C(/C=C\C1CC1)c1ccc(F)cc1, C13H13F, computed (gas phase, harmonic)**

Harmonic vibrations (cm^-1): 39, 50, 53, 87, 154, 159, 237, 241, 298, 318, 399, 425, 432, 442, 477, 532, 622, 652, 676, 678, 720, 753, 776, 801, 832, 835, 839, 858, 869, 909, 912, 948, 963, 977, 981, 990, 1034, 1050, 1077, 1109, 1124, 1136, 1171, 1177, 1205, 1223, 1263, 1285, 1305, 1321, 1348, 1363, 1425, 1435, 1473, 1475, 1511, 1550, 1628, 1644, 1656, 1688, 3126, 3143, 3147, 3147, 3162, 3191, 3193, 3206, 3214, 3216, 3230, 3240, 3244
Zero-point energy: 6.018 eV
Entropy at 298.15 K (vibrations below 60 cm^-1 counted as 60): 468.1 J/(mol K)
Rotational constants (GHz): 0.915, 0.512, 0.370